Conformers (computed, gas phase, atoms numbered as in the SMILES, hydrogens last, machine-learned potential, ±0.1 kcal/mol):

CC(C)[C@H]1C[C@H](Br)OC1=O

{"conformer": "1", "shape": "C1-C2-C4-C5 67°", "relative_energy_kcal_per_mol": 0.00}
{"conformer": "2", "shape": "C1-C2-C4-C5 167°", "relative_energy_kcal_per_mol": 0.73}
{"conformer": "3", "shape": "C1-C2-C4-C5 -54°", "relative_energy_kcal_per_mol": 2.61}
{"conformer": "4", "shape": "C1-C2-C4-C5 -61°", "relative_energy_kcal_per_mol": 2.97}
{"conformer": "5", "shape": "C1-C2-C4-C5 -169°", "relative_energy_kcal_per_mol": 3.47}

CC(C)[C@H]1C[C@@H](Br)OC1=O

{"conformer": "1", "shape": "C1-C2-C4-C5 58°", "relative_energy_kcal_per_mol": 0.00}
{"conformer": "2", "shape": "C1-C2-C4-C5 66°", "relative_energy_kcal_per_mol": 0.45}
{"conformer": "3", "shape": "C1-C2-C4-C5 51°", "relative_energy_kcal_per_mol": 0.89}

CC(C)[C@H]1C[C@H](C#N)C(=O)O1

{"conformer": "1", "shape": "C1-C2-C4-C5 -176°", "relative_energy_kcal_per_mol": 0.00}
{"conformer": "2", "shape": "C1-C2-C4-C5 65°", "relative_energy_kcal_per_mol": 0.72}
{"conformer": "3", "shape": "C1-C2-C4-C5 70°", "relative_energy_kcal_per_mol": 1.02}
{"conformer": "4", "shape": "C1-C2-C4-C5 -53°", "relative_energy_kcal_per_mol": 1.10}